## Computed reaction enthalpies from bond strengths (gas phase, 298.15 K, bond dissociation enthalpies in kcal/mol, ±0.5 kcal/mol)

N#CNC(N)=S + N (ammonia) -> N#CN + NC(N)=S
Broken: C-N in N#CNC(N)=S 104.9, N-H in N (ammonia) 107.2
Formed: C-N in N#CN 116.9, N-H in NC(N)=S 96.3
ΔH = 212.1 - 213.2 = -1.1 kcal/mol

NC(=S)NC(=O)O + CCl (chloromethane) -> CNC(=S)NC(=O)O + Cl (hydrogen chloride)
Broken: N-H in NC(=S)NC(=O)O 99.6, C-Cl in CCl (chloromethane) 83.6
Formed: N-C in CNC(=S)NC(=O)O 83.4, H-Cl in Cl (hydrogen chloride) 103.0
ΔH = 183.2 - 186.4 = -3.2 kcal/mol